**Effects of one substituent (calculated, isolated molecules, 298.15 K, machine-learned potential, ±0.5 kcal/mol)**

Bond dissociation enthalpy:

substituent: molecule, product, bond dissociation enthalpy (kcal/mol)
benzyl: CCCCCc1ccccc1, CCC[CH]Cc1ccccc1 + [H], 99.3
acetamido: CCCCNC(C)=O, CCC[CH]NC(C)=O + [H], 93.4
methylthio: CCCCSC, CCC[CH]SC + [H], 92.6
trifluoromethyl: CCCCC(F)(F)F, CCC[CH]C(F)(F)F + [H], 102.0
amino: CCCCN, CCC[CH]N + [H], 92.0
chloro: CCCCCl, CCC[CH]Cl + [H], 97.5
tert-butyl: CCCCC(C)(C)C, CCC[CH]C(C)(C)C + [H], 99.3
methylsulfonyloxy: CCCCOS(C)(=O)=O, CCC[CH]OS(C)(=O)=O + [H], 99.8
acetyl: CCCCC(C)=O, CCC[CH]C(C)=O + [H], 91.8
phenyl: CCCCc1ccccc1, CCC[CH]c1ccccc1 + [H], 88.0
fluoro: CCCCF, CCC[CH]F + [H], 99.5
vinyl: C=CCCCC, C=C[CH]CCC + [H], 85.3
nitro: CCCC[N+](=O)[O-], CCC[CH][N+](=O)[O-] + [H], 96.5
bromo: CCCCBr, CCC[CH]Br + [H], 98.7
dimethylamino: CCCCN(C)C, CCC[CH]N(C)C + [H], 92.0
2-oxopropyl: CCCCCC(C)=O, CCC[CH]CC(C)=O + [H], 99.2
methylsulfonyl: CCCCS(C)(=O)=O, CCC[CH]S(C)(=O)=O + [H], 100.1
methoxycarbonyl: CCCCC(=O)OC, CCC[CH]C(=O)OC + [H], 94.0
4-pyridyl: CCCCc1ccncc1, CCC[CH]c1ccncc1 + [H], 88.8
fluoromethyl: CCCCCF, CCC[CH]CF + [H], 99.8
2-thienyl: CCCCc1cccs1, CCC[CH]c1cccs1 + [H], 85.1
cyano: CCCCC#N, CCC[CH]C#N + [H], 93.2
ethynyl: C#CCCCC, C#C[CH]CCC + [H], 89.4
formyl: CCCCC=O, CCC[CH]C=O + [H], 90.5
H: CCCC, [CH2]CCC + [H], 101.3
hydroxymethyl: CCCCCO, CCC[CH]CO + [H], 99.4
cyclopropyl: CCCCC1CC1, CCC[CH]C1CC1 + [H], 97.1
4-chlorophenyl: CCCCc1ccc(Cl)cc1, CCC[CH]c1ccc(Cl)cc1 + [H], 87.7
acetoxy: CCCCOC(C)=O, CCC[CH]OC(C)=O + [H], 98.1
methoxy: CCCCOC, CCC[CH]OC + [H], 95.1
aminomethyl: CCCCCN, CCC[CH]CN + [H], 99.1
carbamoyl: CCCCC(N)=O, CCC[CH]C(N)=O + [H], 94.2
ethyl: CCCCCC, CC[CH]CCC + [H], 98.9
hydroxy: CCCCO, CCC[CH]O + [H], 94.9
mercapto: CCCCS, CCC[CH]S + [H], 93.8
methyl: CCCCC, C[CH]CCC + [H], 98.7
isopropyl: CCCCC(C)C, CCC[CH]C(C)C + [H], 99.0
carboxy: CCCCC(=O)O, CCC[CH]C(=O)O + [H], 94.0

Deprotonation enthalpy:

substituent: molecule, product, deprotonation enthalpy (kcal/mol)
carboxy: CC(=O)OCS(=O)(=O)NCC(=O)O, CC(=O)OCS(=O)(=O)N[CH-]C(=O)O, 345.6
methylsulfonyl: CC(=O)OCS(=O)(=O)NCS(C)(=O)=O, CC(=O)OCS(=O)(=O)N[CH-]S(C)(=O)=O, 347.6
carbamoyl: CC(=O)OCS(=O)(=O)NCC(N)=O, CC(=O)OCS(=O)(=O)N[CH-]C(N)=O, 355.7
acetyl: CC(=O)CNS(=O)(=O)COC(C)=O, CC(=O)[CH-]NS(=O)(=O)COC(C)=O, 341.6
nitro: CC(=O)OCS(=O)(=O)NC[N+](=O)[O-], CC(=O)OCS(=O)(=O)N[CH-][N+](=O)[O-], 334.4
formyl: CC(=O)OCS(=O)(=O)NCC=O, CC(=O)OCS(=O)(=O)N[CH-]C=O, 338.0
cyano: CC(=O)OCS(=O)(=O)NCC#N, CC(=O)OCS(=O)(=O)N[CH-]C#N, 348.3
methoxycarbonyl: COC(=O)CNS(=O)(=O)COC(C)=O, COC(=O)[CH-]NS(=O)(=O)COC(C)=O, 347.8

Proton affinity:

substituent: molecule, product, proton affinity (kcal/mol)
isopropyl: CC(C)c1cc([N+](=O)[O-])no1, CC(C)c1cc([N+](=O)[O-])[nH+]o1, 195.6
methyl: Cc1cc([N+](=O)[O-])no1, Cc1cc([N+](=O)[O-])[nH+]o1, 192.9
trifluoromethyl: O=[N+]([O-])c1cc(C(F)(F)F)on1, O=[N+]([O-])c1cc(C(F)(F)F)o[nH+]1, 178.1
bromo: O=[N+]([O-])c1cc(Br)on1, O=[N+]([O-])c1cc(Br)o[nH+]1, 186.2
ethynyl: C#Cc1cc([N+](=O)[O-])no1, C#Cc1cc([N+](=O)[O-])[nH+]o1, 188.8
vinyl: C=Cc1cc([N+](=O)[O-])no1, C=Cc1cc([N+](=O)[O-])[nH+]o1, 193.5
amino: Nc1cc([N+](=O)[O-])no1, Nc1cc([N+](=O)[O-])[nH+]o1, 200.3
cyano: N#Cc1cc([N+](=O)[O-])no1, N#Cc1cc([N+](=O)[O-])[nH+]o1, 174.8
chloro: O=[N+]([O-])c1cc(Cl)on1, O=[N+]([O-])c1cc(Cl)o[nH+]1, 185.0
tert-butyl: CC(C)(C)c1cc([N+](=O)[O-])no1, CC(C)(C)c1cc([N+](=O)[O-])[nH+]o1, 196.5
methylsulfonyl: CS(=O)(=O)c1cc([N+](=O)[O-])no1, CS(=O)(=O)c1cc([N+](=O)[O-])[nH+]o1, 181.3
hydroxy: O=[N+]([O-])c1cc(O)on1, O=[N+]([O-])c1cc(O)o[nH+]1, 190.7
ethyl: CCc1cc([N+](=O)[O-])no1, CCc1cc([N+](=O)[O-])[nH+]o1, 194.3
carbamoyl: NC(=O)c1cc([N+](=O)[O-])no1, NC(=O)c1cc([N+](=O)[O-])[nH+]o1, 184.6
carboxy: O=C(O)c1cc([N+](=O)[O-])no1, O=C(O)c1cc([N+](=O)[O-])[nH+]o1, 183.4
fluoro: O=[N+]([O-])c1cc(F)on1, O=[N+]([O-])c1cc(F)o[nH+]1, 181.7
hydroxymethyl: O=[N+]([O-])c1cc(CO)on1, O=[N+]([O-])c1cc(CO)o[nH+]1, 192.9
benzyl: O=[N+]([O-])c1cc(Cc2ccccc2)on1, O=[N+]([O-])c1cc(Cc2ccccc2)o[nH+]1, 196.5
cyclopropyl: O=[N+]([O-])c1cc(C2CC2)on1, O=[N+]([O-])c1cc(C2CC2)o[nH+]1, 197.8
methoxy: COc1cc([N+](=O)[O-])no1, COc1cc([N+](=O)[O-])[nH+]o1, 196.2
nitro: O=[N+]([O-])c1cc([N+](=O)[O-])on1, O=[N+]([O-])c1cc([N+](=O)[O-])o[nH+]1, 172.8
methylthio: CSc1cc([N+](=O)[O-])no1, CSc1cc([N+](=O)[O-])[nH+]o1, 196.4
acetyl: CC(=O)c1cc([N+](=O)[O-])no1, CC(=O)c1cc([N+](=O)[O-])[nH+]o1, 185.1
acetamido: CC(=O)Nc1cc([N+](=O)[O-])no1, CC(=O)Nc1cc([N+](=O)[O-])[nH+]o1, 197.6
phenyl: O=[N+]([O-])c1cc(-c2ccccc2)on1, O=[N+]([O-])c1cc(-c2ccccc2)o[nH+]1, 198.0
aminomethyl: NCc1cc([N+](=O)[O-])no1, NCc1cc([N+](=O)[O-])[nH+]o1, 195.5
acetoxy: CC(=O)Oc1cc([N+](=O)[O-])no1, CC(=O)Oc1cc([N+](=O)[O-])[nH+]o1, 194.4
formyl: O=Cc1cc([N+](=O)[O-])no1, O=Cc1cc([N+](=O)[O-])[nH+]o1, 181.3
H: O=[N+]([O-])c1ccon1, O=[N+]([O-])c1cco[nH+]1, 186.3
mercapto: O=[N+]([O-])c1cc(S)on1, O=[N+]([O-])c1cc(S)o[nH+]1, 191.2
methoxycarbonyl: COC(=O)c1cc([N+](=O)[O-])no1, COC(=O)c1cc([N+](=O)[O-])[nH+]o1, 186.7
dimethylamino: CN(C)c1cc([N+](=O)[O-])no1, CN(C)c1cc([N+](=O)[O-])[nH+]o1, 208.2